Electron affinities of radicals, computed (gas phase, 298.15 K, machine-learned potential, ±0.4 kcal/mol):

radical: anion, electron affinity (kcal/mol)
- [C]#CCC#CCCl: [C-]#CCC#CCCl, 73.7